Computed enthalpies of homolysis (gas phase, 298.15 K, machine-learned potential, ±2 kJ/mol)

COc1ccc(C(C)CC=O)cc1

bond: radicals formed; enthalpy of homolysis (kJ/mol)
- C-H: COc1[c]cc(C(C)CC=O)cc1 + [H] (hydrogen atom); 470.6
- C-H: COc1c[c]c(C(C)CC=O)cc1 + [H] (hydrogen atom); 466.8
- C-O: C[O] (methoxy radical) + CC(CC=O)c1cc[c]cc1; 426.0
- C-C: COc1cc[c]cc1 + C[CH]CC=O; 425.2
- C-H: [CH2]C(CC=O)c1ccc(OC)cc1 + [H] (hydrogen atom); 424.6
- C-H: [CH2]Oc1ccc(C(C)CC=O)cc1 + [H] (hydrogen atom); 408.0
- C-H: COc1ccc(C(C)[CH]C=O)cc1 + [H] (hydrogen atom); 378.8
- C-H: COc1ccc(C(C)C[C]=O)cc1 + [H] (hydrogen atom); 372.3
- C-H: COc1ccc([C](C)CC=O)cc1 + [H] (hydrogen atom); 362.9
- C-C: [CH2]C(C)c1ccc(OC)cc1 + [CH]=O (formyl radical); 350.4
- C-C: COc1ccc([CH]CC=O)cc1 + [CH3] (methyl radical); 321.6
- C-C: C[CH]c1ccc(OC)cc1 + [CH2]C=O; 290.3
- C-O: [CH3] (methyl radical) + CC(CC=O)c1ccc([O])cc1; 267.5

CCC(CB(O)O)(OC)OC

- B-O: CCC(C[B]O)(OC)OC + [OH] (hydroxyl radical); 628.5
- O-H: CCC(CB([O])O)(OC)OC + [H] (hydrogen atom); 482.0
- C-B: [CH2]C(CC)(OC)OC + O[B]O; 449.6
- C-H: [CH2]CC(CB(O)O)(OC)OC + [H] (hydrogen atom); 421.2
- C-H: C[CH]C(CB(O)O)(OC)OC + [H] (hydrogen atom); 414.8
- C-H: [CH2]OC(CC)(CB(O)O)OC + [H] (hydrogen atom); 404.4
- C-H: CCC([CH]B(O)O)(OC)OC + [H] (hydrogen atom); 399.7
- C-C: [CH3] (methyl radical) + [CH2]C(CB(O)O)(OC)OC; 379.8
- C-O: CC[C](CB(O)O)OC + C[O] (methoxy radical); 376.1
- C-C: CC[C](OC)OC + [CH2]B(O)O; 361.6
- C-C: [CH2]C (ethyl radical) + CO[C](CB(O)O)OC; 361.5
- C-O: CCC([O])(CB(O)O)OC + [CH3] (methyl radical); 345.8

COc1ccc(C(F)(F)F)cc1

- C-F: COc1ccc([C](F)F)cc1 + [F] (fluorine atom); 502.5
- C-H: COc1c[c]c(C(F)(F)F)cc1 + [H] (hydrogen atom); 476.5
- C-H: COc1[c]cc(C(F)(F)F)cc1 + [H] (hydrogen atom); 473.5
- C-C: COc1cc[c]cc1 + F[C](F)F; 469.6
- C-O: C[O] (methoxy radical) + FC(F)(F)c1cc[c]cc1; 430.2
- C-H: [CH2]Oc1ccc(C(F)(F)F)cc1 + [H] (hydrogen atom); 410.7
- C-O: [CH3] (methyl radical) + [O]c1ccc(C(F)(F)F)cc1; 283.4